**Computed effects of one substituent (gas phase, 298.15 K, from a machine-learned potential, ±2 kJ/mol)**

**Bond dissociation enthalpy**

substituent: molecule; product; bond dissociation enthalpy (kJ/mol)
methoxy: CON1CCN(CN)CC1; CON1C[CH]N(CN)CC1 + [H]; 390.0
acetoxy: CC(=O)ON1CCN(CN)CC1; CC(=O)ON1C[CH]N(CN)CC1 + [H]; 390.3
isopropyl: CC(C)N1CCN(CN)CC1; CC(C)N1C[CH]N(CN)CC1 + [H]; 390.8
cyclopropyl: NCN1CCN(C2CC2)CC1; NCN1[CH]CN(C2CC2)CC1 + [H]; 391.5
carboxy: NCN1CCN(C(=O)O)CC1; NCN1[CH]CN(C(=O)O)CC1 + [H]; 391.7

**Deprotonation enthalpy**

substituent: molecule; product; deprotonation enthalpy (kJ/mol)
methylsulfonyl: CS(=O)(=O)C1COC(=O)C1; CS(=O)(=O)C1[CH-]C(=O)OC1; 1446.7
difluoromethyl: O=C1CC(C(F)F)CO1; O=C1[CH-]C(C(F)F)CO1; 1495.1
4-fluorophenyl: O=C1CC(c2ccc(F)cc2)CO1; O=C1[CH-]C(c2ccc(F)cc2)CO1; 1506.7
isopropenyl: C=C(C)C1COC(=O)C1; C=C(C)C1[CH-]C(=O)OC1; 1523.2
cyclopropyl: O=C1CC(C2CC2)CO1; O=C1[CH-]C(C2CC2)CO1; 1536.6

substituent: molecule; product; deprotonation enthalpy (kJ/mol)
carboxy: O=C(O)COC(=O)CCc1ccccc1; O=C(O)COC(=O)[CH-]Cc1ccccc1; 1450.0
trifluoromethyl: O=C(CCc1ccccc1)OCC(F)(F)F; O=C([CH-]Cc1ccccc1)OCC(F)(F)F; 1491.9
formyl: O=CCOC(=O)CCc1ccccc1; O=CCOC(=O)[CH-]Cc1ccccc1; 1492.2
mercapto: O=C(CCc1ccccc1)OCS; O=C([CH-]Cc1ccccc1)OCS; 1501.2
ethynyl: C#CCOC(=O)CCc1ccccc1; C#CCOC(=O)[CH-]Cc1ccccc1; 1514.6